# Conformers (calculated, isolated molecules, atoms numbered as in the SMILES, hydrogens last, machine-learned potential, ±0.4 kJ/mol)

## CC(C)[C@@H]1CC[C@H]1P(C)C

{"conformer": "1", "shape": "C1-C2-C4-C5 173°; C6-C7-P8-C9 49°", "relative_energy_kj_per_mol": 0.0}
{"conformer": "2", "shape": "C1-C2-C4-C5 -68°; C6-C7-P8-C9 62°", "relative_energy_kj_per_mol": 3.3}
{"conformer": "3", "shape": "C1-C2-C4-C5 -63°; C6-C7-P8-C9 -73°", "relative_energy_kj_per_mol": 3.9}
{"conformer": "4", "shape": "C1-C2-C4-C5 -66°; C6-C7-P8-C9 45°", "relative_energy_kj_per_mol": 6.0}
{"conformer": "5", "shape": "C1-C2-C4-C5 60°; C6-C7-P8-C9 50°", "relative_energy_kj_per_mol": 6.1}

## COc1ccc([C@@H](Br)CCCF)cc1

{"conformer": "1", "shape": "C1-O2-C3-C4 178°; C5-C6-C7-Br8 -70°; C6-C7-C9-C10 61°; C7-C9-C10-C11 178°; C9-C10-C11-F12 -63°", "relative_energy_kj_per_mol": 0.0}
{"conformer": "2", "shape": "C1-O2-C3-C4 179°; C5-C6-C7-Br8 -76°; C6-C7-C9-C10 172°; C7-C9-C10-C11 -180°; C9-C10-C11-F12 61°", "relative_energy_kj_per_mol": 0.2}
{"conformer": "3", "shape": "C1-O2-C3-C4 -1°; C5-C6-C7-Br8 119°; C6-C7-C9-C10 60°; C7-C9-C10-C11 72°; C9-C10-C11-F12 -68°", "relative_energy_kj_per_mol": 0.4}
{"conformer": "4", "shape": "C1-O2-C3-C4 179°; C5-C6-C7-Br8 111°; C6-C7-C9-C10 179°; C7-C9-C10-C11 -53°; C9-C10-C11-F12 -55°", "relative_energy_kj_per_mol": 0.5}
{"conformer": "5", "shape": "C1-O2-C3-C4 180°; C5-C6-C7-Br8 103°; C6-C7-C9-C10 172°; C7-C9-C10-C11 -179°; C9-C10-C11-F12 61°", "relative_energy_kj_per_mol": 0.8}